Distorted molecules, calculated positions (Å) and forces (eV/Å, ±0.009). Atoms in the order of the SMILES, hydrogens last

CN(C)CC(=O)/C=C\c1ccc(N)cc1:

Energy above the relaxed shape: 0.666 eV

31
positions, forces
C 1.733 4.572 0.652 -0.712 1.273 0.851
N 1.357 3.252 0.280 0.413 -1.174 -1.442
C 1.473 3.064 -1.211 0.705 0.727 2.083
C 0.019 2.930 0.707 -0.383 0.189 -1.610
C -0.353 1.440 0.484 1.940 1.736 1.319
O -1.453 1.185 0.126 -2.784 -0.734 -1.125
C 0.666 0.509 0.879 0.790 -2.851 -0.367
C 0.740 -0.897 0.756 0.929 4.217 1.280
C -0.132 -1.871 0.301 -0.675 -3.105 -1.207
C 0.368 -3.206 0.361 -1.131 0.363 -0.041
C -0.371 -4.292 -0.044 0.014 -0.138 -0.622
C -1.646 -4.107 -0.634 1.155 0.069 0.767
N -2.320 -5.169 -1.141 -3.388 -1.430 -0.286
C -2.157 -2.827 -0.735 1.684 0.304 0.673
C -1.387 -1.759 -0.304 -0.903 1.857 0.396
H 2.732 4.814 0.320 0.290 -0.072 -0.115
H 1.698 4.695 1.764 0.026 -0.161 -0.854
H 1.038 5.340 0.218 0.358 -0.277 0.217
H 0.840 3.774 -1.711 -0.590 0.250 -0.497
H 1.244 2.050 -1.444 -0.305 -0.618 -0.327
H 2.501 3.271 -1.491 0.127 -0.052 -0.059
H -0.742 3.547 0.130 0.471 -0.566 0.731
H -0.034 3.146 1.753 -0.330 0.119 0.758
H 1.557 0.963 1.263 0.257 0.206 0.154
H 1.678 -1.264 1.174 -0.179 -0.135 -0.187
H 1.324 -3.371 0.773 1.010 -0.164 0.398
H 0.084 -5.287 -0.032 -0.300 0.295 0.114
H -2.150 -6.082 -0.713 0.139 0.667 -0.240
H -3.385 -5.020 -1.198 2.449 -0.282 0.001
H -3.110 -2.661 -1.132 -1.239 0.236 -0.586
H -1.806 -0.739 -0.337 0.160 -0.747 -0.179

COc1ccc(CC(=O)OCOC(F)(F)F)cc1:

Energy above the relaxed shape: 2.781 eV

29
positions, forces
C 4.369 -0.676 -2.819 -2.698 -0.823 -0.762
O 3.135 0.031 -2.972 1.171 -0.354 -0.694
C 2.131 -0.377 -2.218 -2.952 1.198 -0.203
C 0.908 0.358 -2.462 -1.107 -3.307 3.601
C -0.235 -0.010 -1.676 -0.421 1.177 0.215
C -0.201 -1.013 -0.651 1.671 0.132 -0.286
C -1.417 -1.331 0.193 4.034 -3.307 2.698
C -1.289 -0.550 1.510 1.583 -5.897 1.662
O -0.873 -1.117 2.580 -1.750 3.180 -3.722
O -1.607 0.686 1.255 -1.081 1.950 2.061
C -1.612 1.471 2.434 2.790 1.476 2.092
O -2.753 1.379 3.344 2.699 -1.618 -2.406
C -3.707 2.185 2.958 -4.443 -1.770 3.133
F -4.215 2.026 1.734 0.862 0.426 0.663
F -3.437 3.414 3.240 0.119 1.665 -0.790
F -4.757 1.813 3.887 1.276 0.915 -2.006
C 1.024 -1.660 -0.379 0.169 4.876 -6.489
C 2.158 -1.379 -1.284 -1.488 -0.524 2.294
H 4.959 -0.178 -3.474 2.052 0.916 -2.200
H 4.270 -1.745 -3.026 0.029 0.233 -0.021
H 4.730 -0.481 -1.888 1.033 0.088 2.854
H 0.825 1.119 -3.145 0.132 1.534 -1.491
H -1.224 0.611 -1.700 1.960 -1.189 -0.447
H -2.209 -1.073 -0.354 -3.544 0.931 -1.720
H -1.388 -2.506 0.433 -0.341 2.769 -0.426
H -0.657 1.213 3.077 -2.262 0.239 -1.227
H -1.506 2.532 2.131 -0.246 -0.773 -0.114
H 1.088 -2.395 0.251 0.424 -3.881 3.644
H 3.068 -1.912 -1.107 0.327 -0.262 0.084